Calculated positions (Å), relaxed molecules. Atoms in no particular order

{"atoms": ["H", "H", "C", "H", "C", "H", "C", "H", "H", "H", "H", "O", "H", "C", "H", "H", "H", "C", "H", "C", "C", "H", "C", "H", "O", "C", "C", "H"],
 "positions": [[0.886, 0.626, -4.839], [0.904, -2.218, 1.696], [-0.684, -0.351, 0.535], [-0.651, -2.162, 2.538], [-1.591, 0.717, -1.603], [2.177, -0.3, -4.032], [0.064, -0.22, 1.866], [-0.94, 1.578, 2.559], [-2.66, 0.896, -1.629], [-1.664, -0.815, 0.708], [1.976, 0.462, 2.595], [1.203, 0.294, -1.78], [2.006, -0.071, 0.909], [-0.767, 0.555, 2.886], [0.815, -1.604, 3.35], [-0.247, 0.582, 3.845], [0.641, -1.077, -4.493], [-0.959, 0.908, -0.249], [1.294, 1.487, 1.325], [1.104, -0.164, -4.119], [0.295, -1.637, 2.392], [-0.147, -1.029, -0.132], [0.52, 0.195, -2.781], [-1.495, 0.357, -3.668], [-0.817, 2.037, 0.163], [1.417, 0.46, 1.657], [-0.947, 0.423, -2.737], [-1.733, 0.071, 3.045]]}

Bonds of each atom but hydrogen, with their lengths:
C3: C7 1.532, H10 1.098, C18 1.508, H22 1.092
C5: H9 1.084, C18 1.506, C27 1.337
C7: C3 1.532, C14 1.527, C21 1.529, C26 1.529
O12: C23 1.216
C14: C7 1.527, H8 1.088, H16 1.091, H28 1.092
C18: C3 1.508, C5 1.506, O25 1.210
C20: H1 1.091, H6 1.085, H17 1.090, C23 1.503
C21: H2 1.092, H4 1.092, C7 1.529, H15 1.091
C23: O12 1.216, C20 1.503, C27 1.485
O25: C18 1.210
C26: C7 1.529, H11 1.092, H13 1.090, H19 1.086
C27: C5 1.337, C23 1.485, H24 1.082

Double bonds: C5=C27, O12=C23, C18=O25

SMILES: CC(=O)/C=C\C(=O)CC(C)(C)C

Atoms in the order of the SMILES: C20, C23, O12, C27, C5, C18, O25, C3, C7, C21, C26, C14


{"atoms": ["C", "N", "C", "C", "H", "H", "H", "O", "C", "H", "H", "H", "H", "H", "C", "H", "C", "O", "H", "H", "H", "H", "C"],
 "positions": [[-2.626, 0.267, 2.214], [-0.494, 0.287, 1.041], [1.472, 1.282, -1.358], [0.418, -0.249, 0.342], [2.373, 1.769, -1.717], [0.924, -3.086, -1.181], [-1.339, -1.434, 1.896], [0.734, 0.618, -2.387], [0.191, 1.816, -1.807], [-3.5, -0.331, 2.473], [-2.139, -0.872, 0.447], [2.242, -2.243, -0.353], [-2.145, 0.594, 3.134], [1.775, 1.299, 0.741], [-1.657, -0.532, 1.367], [1.465, -1.511, -1.79], [1.308, -2.112, -0.898], [0.305, -1.539, -0.064], [2.521, -0.067, -0.081], [0.178, 2.669, -2.472], [-2.96, 1.154, 1.678], [-0.679, 1.663, -1.184], [1.629, 0.557, -0.043]]}

Bonds of each atom but hydrogen, with their lengths:
C1: H10 1.090, H13 1.088, C15 1.515, H21 1.089
N2: C4 1.268, C15 1.459
C3: H5 1.085, O8 1.430, C9 1.459, C23 1.510
C4: N2 1.268, O18 1.357, C23 1.505
O8: C3 1.430, C9 1.438
C9: C3 1.459, O8 1.438, H20 1.082, H22 1.081
C15: C1 1.515, N2 1.459, H7 1.093, H11 1.093
C17: H6 1.085, H12 1.089, H16 1.087, O18 1.425
O18: C4 1.357, C17 1.425
C23: C3 1.510, C4 1.505, H14 1.089, H19 1.089

Double bond: N2=C4

SMILES: CC/N=C(/C[C@@H]1CO1)OC

Atoms in the order of the SMILES: C1, C15, N2, C4, C23, C3, C9, O8, O18, C17